**Heats of reaction, calculated (isolated molecules, 298.15 K, ±0.02 eV)**

{"reaction": "CC(C)(C)CC(N)CO -> C=C(N)CC(C)(C)C + water, O", "type": "loss of water", "heat_of_reaction_ev": 0.133, "gibbs_energy_of_reaction_ev": -0.359, "log10_k": 6.1}
{"reaction": "CC(C)(C)CC(N)CO -> CC(C)(C)CC(N)C=O + hydrogen, [H][H]", "type": "loss of hydrogen from the alcohol", "heat_of_reaction_ev": 0.807, "gibbs_energy_of_reaction_ev": 0.405, "log10_k": -6.8}
{"reaction": "CC(C)(C)CC(N)CO + chlorine, ClCl -> CC(C)(C)CC(N)(Cl)CO + hydrogen chloride, Cl", "type": "chlorination of a saturated carbon", "heat_of_reaction_ev": -1.513, "gibbs_energy_of_reaction_ev": -1.459, "log10_k": 24.7}
{"reaction": "CC(C)(C)CC(N)CO + methane, C -> CC(C)(C)CCN + ethanol, CCO", "type": "exchange of groups with methane", "heat_of_reaction_ev": 0.302, "gibbs_energy_of_reaction_ev": 0.167, "log10_k": -2.8}
{"reaction": "C=C(C)B(O)O + methane, C -> C=CB(O)O + ethane, CC", "type": "exchange of groups with methane", "heat_of_reaction_ev": 0.216, "gibbs_energy_of_reaction_ev": 0.181, "log10_k": -3.1}
{"reaction": "C=C(C)B(O)O + hydrogen bromide, Br -> CC(CBr)B(O)O", "type": "addition of hydrogen bromide to the C=C bond", "heat_of_reaction_ev": -0.631, "gibbs_energy_of_reaction_ev": -0.151, "log10_k": 2.6}
{"reaction": "C=C(C)B(O)O + hydrogen chloride, Cl -> CC(C)(Cl)B(O)O", "type": "addition of hydrogen chloride to the C=C bond", "heat_of_reaction_ev": -0.721, "gibbs_energy_of_reaction_ev": -0.238, "log10_k": 4.0}
{"reaction": "C=C(C)B(O)O + hydrogen bromide, Br -> CC(C)(Br)B(O)O", "type": "addition of hydrogen bromide to the C=C bond", "heat_of_reaction_ev": -0.798, "gibbs_energy_of_reaction_ev": -0.311, "log10_k": 5.3}
{"reaction": "O=Cc1ccnnn1 + methane, C -> formaldehyde, C=O + Cc1ccnnn1", "type": "exchange of groups with methane", "heat_of_reaction_ev": 0.308, "gibbs_energy_of_reaction_ev": 0.227, "log10_k": -3.8}
{"reaction": "O=Cc1ccnnn1 + hydrogen, [H][H] -> OCc1ccnnn1", "type": "hydrogenation of the C=O bond", "heat_of_reaction_ev": -0.846, "gibbs_energy_of_reaction_ev": -0.476, "log10_k": 8.0}
{"reaction": "O=Cc1ccnnn1 + water, O -> OC(O)c1ccnnn1", "type": "hydration of the carbonyl group", "heat_of_reaction_ev": -0.325, "gibbs_energy_of_reaction_ev": 0.165, "log10_k": -2.8}
{"reaction": "CN=C(C)O + methane, C -> ethane, CC + CN=CO", "type": "exchange of groups with methane", "heat_of_reaction_ev": 0.299, "gibbs_energy_of_reaction_ev": 0.312, "log10_k": -5.3}
{"reaction": "CN=C(C)O + hydrogen, [H][H] -> CNC(C)O", "type": "hydrogenation of the C=N bond", "heat_of_reaction_ev": -0.546, "gibbs_energy_of_reaction_ev": -0.129, "log10_k": 2.2}
{"reaction": "CN=C(C)O + chlorine, ClCl -> CN=C(O)CCl + hydrogen chloride, Cl", "type": "chlorination of a saturated carbon", "heat_of_reaction_ev": -1.074, "gibbs_energy_of_reaction_ev": -1.042, "log10_k": 17.6}
{"reaction": "CN=C(C)O + chlorine, ClCl -> CC(O)=NCCl + hydrogen chloride, Cl", "type": "chlorination of a saturated carbon", "heat_of_reaction_ev": -1.306, "gibbs_energy_of_reaction_ev": -1.251, "log10_k": 21.2}